## Conformers of CS[C@@H](O)CC(=O)CN(C)C, calculated (isolated molecules, atoms numbered as in the SMILES, hydrogens last, machine-learned potential, ±0.1 kcal/mol)

| conformer | shape | energy above the lowest (kcal/mol) |
| --- | --- | --- |
| 1 | C1-S2-C3-O4 59°; S2-C3-O4-H16 69°; S2-C3-C5-C6 -56°; C3-C5-C6-O7 106°; C5-C6-C8-N9 74°; hydrogen bond O4-H···N9 1.80 Å | 0.00 |
| 2 | C1-S2-C3-O4 56°; S2-C3-O4-H16 90°; S2-C3-C5-C6 -48°; C3-C5-C6-O7 135°; C5-C6-C8-N9 -36°; hydrogen bond O4-H···N9 1.79 Å | 0.01 |
| 3 | C1-S2-C3-O4 58°; S2-C3-O4-H16 177°; S2-C3-C5-C6 167°; C3-C5-C6-O7 -99°; C5-C6-C8-N9 -79°; hydrogen bond O4-H···N9 1.81 Å | 2.32 |
| 4 | C1-S2-C3-O4 57°; S2-C3-O4-H16 79°; S2-C3-C5-C6 -63°; C3-C5-C6-O7 -52°; C5-C6-C8-N9 179°; hydrogen bond O4-H···O7 1.97 Å | 2.41 |
| 5 | C1-S2-C3-O4 56°; S2-C3-O4-H16 79°; S2-C3-C5-C6 -64°; C3-C5-C6-O7 -52°; C5-C6-C8-N9 179°; hydrogen bond O4-H···O7 1.95 Å | 2.47 |